## Computed electron affinities of radicals (isolated molecules, 298.15 K, machine-learned potential, ±0.6 kcal/mol)

radical,anion,electron affinity (kcal/mol)
Cc1ccc(CC([NH])c2ccco2)cc1,Cc1ccc(CC([NH-])c2ccco2)cc1,30.6
CC(C)COC(=O)[C](N)Cl,CC(C)COC(=O)[C-](N)Cl,31.4
NC(=O)c1cccc([N]CCc2ccccc2)c1,NC(=O)c1cccc([N-]CCc2ccccc2)c1,47.9
N#Cc1ccc(C[O])s1,N#Cc1ccc(C[O-])s1,65.9
N#C[CH]C(=O)c1ccccc1,N#C[CH-]C(=O)c1ccccc1,69.9
[NH]C(=O)c1cccc(NCCc2ccccc2)c1,[NH-]C(=O)c1cccc(NCCc2ccccc2)c1,70.3